Bond strengths of CCC(=O)SC (calculated, isolated molecules, 298.15 K, ±0.018 eV)

| bond | radicals formed | bond dissociation enthalpy (eV) |
| --- | --- | --- |
| C-C | [CH3] + [CH2]C(=O)SC | 3.687 |
| C-C | [CH2]C + CS[C]=O | 3.582 |
| C-S | CC[C]=O + C[S] | 3.244 |
| C-S | CCC(=O)[S] + [CH3] | 3.353 |
| C-H | [CH2]CC(=O)SC + [H] | 4.414 |
| C-H | C[CH]C(=O)SC + [H] | 3.980 |
| C-H | [CH2]SC(=O)CC + [H] | 4.144 |